Computed vibrations (isolated molecules, harmonic):

**CP(C)[C@H]1CCC[C@](C=O)(C(F)F)C1, C10H17F2OP**

Vibrational wavenumbers, cm⁻¹: 32, 47, 61, 78, 115, 129, 164, 191, 204, 213, 237, 247, 262, 277, 313, 326, 346, 355, 445, 469, 506, 521, 609, 672, 685, 727, 754, 778, 820, 844, 861, 872, 899, 916, 926, 960, 968, 990, 1021, 1067, 1094, 1118, 1124, 1129, 1151, 1178, 1212, 1256, 1260, 1309, 1316, 1323, 1331, 1340, 1366, 1382, 1382, 1394, 1396, 1424, 1430, 1464, 1475, 1478, 1483, 1489, 1491, 1502, 1510, 1775, 2964, 2992, 3016, 3030, 3030, 3033, 3037, 3062, 3081, 3084, 3095, 3109, 3119, 3120, 3121, 3122, 3124
Zero-point energy: 162.4 kcal/mol
Entropy at 298.15 K (vibrations below 60 cm^-1 counted as 60): 524.2 J/(mol K)
Rotational constants (GHz): 0.878, 0.391, 0.373

**CS(=O)(=O)OC(=O)CC(=O)O, C4H6O6S**

Vibrational wavenumbers, cm⁻¹: 32, 37, 57, 115, 157, 170, 203, 283, 309, 328, 380, 422, 494, 522, 526, 577, 632, 660, 714, 777, 816, 906, 926, 980, 994, 1001, 1147, 1179, 1227, 1262, 1318, 1365, 1414, 1442, 1458, 1466, 1473, 1820, 1847, 3072, 3093, 3153, 3177, 3198, 3769
Zero-point energy: 72.8 kcal/mol
Entropy at 298.15 K (vibrations below 60 cm^-1 counted as 60): 446.0 J/(mol K)
Rotational constants (GHz): 2.076, 0.559, 0.530

**O=C(O)NF, CH2FNO2**

Vibrational wavenumbers, cm⁻¹: 168, 288, 529, 556, 582, 698, 811, 971, 1078, 1226, 1425, 1477, 1828, 3565, 3800
Zero-point energy: 27.2 kcal/mol
Entropy at 298.15 K (vibrations below 60 cm^-1 counted as 60): 295.0 J/(mol K)
Rotational constants (GHz): 10.836, 4.387, 3.176

**C1CC[C@H]2CC[C@H]3CSCCCC[C@H]3[C@@H]2CC1, C16H28S**

Vibrational wavenumbers, cm⁻¹: 48, 67, 85, 110, 156, 184, 193, 202, 232, 252, 266, 274, 287, 326, 337, 350, 371, 375, 416, 443, 453, 470, 512, 536, 602, 620, 671, 742, 755, 764, 775, 824, 836, 851, 857, 873, 890, 897, 928, 938, 964, 974, 984, 998, 1012, 1037, 1042, 1058, 1073, 1093, 1098, 1104, 1111, 1127, 1143, 1148, 1155, 1169, 1170, 1185, 1214, 1228, 1230, 1241, 1251, 1273, 1275, 1283, 1295, 1303, 1311, 1324, 1329, 1335, 1339, 1360, 1363, 1370, 1373, 1381, 1383, 1385, 1390, 1393, 1397, 1398, 1405, 1406, 1412, 1460, 1465, 1486, 1486, 1489, 1492, 1495, 1499, 1503, 1507, 1508, 1513, 2968, 2977, 2990, 3008, 3013, 3015, 3018, 3018, 3021, 3027, 3029, 3032, 3035, 3038, 3043, 3047, 3053, 3056, 3061, 3065, 3066, 3068, 3074, 3079, 3084, 3094, 3103, 3105
Zero-point energy: 261.8 kcal/mol
Entropy at 298.15 K (vibrations below 60 cm^-1 counted as 60): 522.9 J/(mol K)
Rotational constants (GHz): 0.736, 0.279, 0.226